One bond to hydrogen stretched or pressed, calculated positions (Å) and forces (eV/Å, ±0.009). Atoms in the order of the SMILES, hydrogens last

molecule	bond	relaxed length (Å)	length (Å)	force on H, away from its neighbour (eV/Å)	energy above the relaxed shape (eV)
O=C(O)[C@@H](O)C[C@H]1CO1	C7–H15	1.085	0.956	6.452	0.365
CC(=O)N[C@@H](NC1CCC1)C(=O)O	C8–H22	1.090	1.201	-2.604	0.158
C=C/C=C(\CF)C(=O)C(N)=O	C2–H14	1.081	0.994	3.929	0.157
C=C[C@@H](C=O)OC	C7–H14	1.094	1.006	3.643	0.147
CC(=O)O/C=C/C=C/C=C\N	C5–H15	1.078	1.185	-2.828	0.167
OCc1cc(C(F)F)no1	C6–H15	1.087	1.196	-2.685	0.161

## O=C(O)[C@@H](O)C[C@H]1CO1

atom x y z Fx Fy Fz
O1 -0.604 1.082 2.408 -0.030 0.010 0.012
C2 0.348 0.519 1.942 0.032 -0.012 -0.014
O3 1.036 -0.414 2.601 0.023 -0.017 -0.009
C4 0.885 0.829 0.542 0.006 0.000 -0.023
O5 1.891 -0.101 0.173 0.008 0.026 0.029
C6 -0.252 0.893 -0.470 0.055 0.011 -0.113
C7 -0.989 -0.412 -0.556 3.640 1.564 -4.828
C8 -1.260 -1.054 -1.838 0.062 0.011 -0.045
O9 -0.190 -1.530 -1.011 0.031 -0.074 -0.055
H10 1.729 -0.716 1.990 -0.024 0.015 0.017
H11 1.362 1.808 0.609 0.003 0.003 0.005
H12 1.475 -0.772 -0.384 -0.014 -0.028 -0.019
H13 0.169 1.148 -1.443 0.000 0.019 0.025
H14 -0.943 1.679 -0.170 -0.005 0.010 0.005
H15 -1.550 -0.632 0.186 -3.783 -1.532 4.997
H16 -0.942 -0.560 -2.748 -0.004 -0.002 0.004
H17 -2.089 -1.741 -1.930 0.001 -0.004 0.011

## CC(=O)N[C@@H](NC1CCC1)C(=O)O

atom x y z Fx Fy Fz
C1 -2.639 -0.780 1.961 0.014 -0.024 -0.003
C2 -1.686 0.298 1.513 -0.004 -0.011 0.036
O3 -1.037 0.963 2.307 -0.002 0.002 -0.005
N4 -1.587 0.491 0.177 -0.006 -0.009 -0.044
C5 -0.658 1.472 -0.347 0.012 0.004 0.018
N6 0.741 1.212 -0.114 -0.009 -0.001 -0.001
C7 1.225 -0.075 -0.559 0.012 0.059 0.133
C8 2.720 -0.349 -0.340 0.695 0.955 1.993
C9 2.365 -1.837 -0.120 0.023 0.047 0.101
C10 0.922 -1.395 0.204 -0.014 -0.002 -0.040
C11 -0.925 1.572 -1.841 0.001 0.001 -0.006
O12 -1.613 0.801 -2.462 -0.004 0.002 -0.001
O13 -0.306 2.618 -2.392 0.006 -0.001 0.034
H14 -2.098 -1.475 2.600 -0.008 0.016 -0.011
H15 -3.425 -0.323 2.556 -0.004 0.006 0.008
H16 -3.086 -1.323 1.132 -0.004 0.005 -0.002
H17 -2.080 -0.089 -0.481 0.006 0.011 0.017
H18 -0.876 2.440 0.105 -0.005 -0.002 -0.005
H19 0.913 1.330 0.878 0.009 -0.009 -0.021
H20 0.974 -0.197 -1.616 0.023 -0.005 -0.016
H21 3.411 -0.081 -1.135 0.033 0.046 0.097
H22 3.080 0.160 0.686 -0.789 -1.092 -2.229
H23 2.408 -2.395 -1.054 0.011 0.001 -0.026
H24 2.912 -2.380 0.645 -0.002 -0.004 -0.010
H25 0.099 -2.017 -0.145 0.009 0.000 0.004
H26 0.801 -1.193 1.268 0.003 0.009 0.015
H27 -0.519 2.600 -3.333 -0.007 -0.003 -0.034

## C=C/C=C(\CF)C(=O)C(N)=O

atom x y z Fx Fy Fz
C1 -0.053 3.383 0.019 -0.023 -0.036 0.079
C2 0.120 2.223 -0.631 -1.028 -0.013 3.625
C3 -0.058 0.953 0.040 -0.009 0.003 0.088
C4 0.076 -0.251 -0.566 -0.016 0.028 0.003
C5 0.419 -0.353 -2.024 0.014 -0.007 0.003
F6 1.728 0.078 -2.239 -0.009 0.003 -0.002
C7 -0.055 -1.529 0.152 -0.008 -0.007 0.006
O8 0.129 -2.595 -0.412 0.005 -0.012 -0.009
C9 -0.435 -1.598 1.654 0.013 -0.014 0.004
N10 -0.363 -2.861 2.112 -0.006 0.037 0.030
O11 -0.761 -0.641 2.332 -0.009 -0.006 0.004
H12 0.083 4.331 -0.478 0.002 0.008 -0.007
H13 -0.329 3.398 1.065 -0.004 0.011 0.002
H14 0.392 2.229 -1.587 1.066 0.009 -3.782
H15 -0.303 0.980 1.092 0.007 -0.012 -0.016
H16 -0.230 0.280 -2.625 0.006 0.013 -0.003
H17 0.350 -1.382 -2.364 -0.002 0.003 0.001
H18 -0.607 -3.041 3.067 -0.001 -0.005 -0.020
H19 -0.129 -3.601 1.476 0.003 -0.007 -0.011

## C=C[C@@H](C=O)OC

atom x y z Fx Fy Fz
C1 -1.316 1.941 0.210 -0.015 -0.010 -0.032
C2 -0.226 1.397 0.744 0.025 0.006 0.050
C3 0.410 0.136 0.243 -0.034 -0.036 -0.037
C4 0.282 -0.907 1.347 0.038 0.022 0.028
O5 1.102 -1.076 2.213 -0.025 -0.004 -0.025
O6 -0.243 -0.308 -0.918 -0.047 0.114 0.044
C7 0.476 -1.342 -1.561 -0.332 2.664 -2.140
H8 -1.790 1.499 -0.653 0.001 0.006 0.011
H9 -1.738 2.845 0.623 -0.004 0.007 0.002
H10 0.252 1.835 1.612 -0.009 -0.007 -0.015
H11 1.478 0.303 0.058 0.016 0.007 0.008
H12 -0.659 -1.485 1.303 -0.002 -0.003 0.005
H13 -0.099 -1.637 -2.433 0.004 0.062 -0.042
H14 0.598 -2.141 -0.962 0.410 -2.876 2.198
H15 1.462 -0.989 -1.877 -0.023 0.046 -0.056

## CC(=O)O/C=C/C=C/C=C\N

atom x y z Fx Fy Fz
C1 2.576 -4.153 -1.588 0.006 -0.016 -0.002
C2 1.437 -3.645 -0.761 -0.023 -0.038 0.005
O3 0.664 -4.315 -0.134 0.034 -0.030 -0.016
O4 1.390 -2.286 -0.815 -0.117 0.000 0.099
C5 0.395 -1.663 -0.089 -1.517 -1.628 1.357
C6 0.289 -0.332 -0.137 -0.073 -0.026 0.056
C7 -0.722 0.392 0.596 0.002 0.017 -0.006
C8 -0.856 1.734 0.554 0.014 0.010 -0.011
C9 -1.859 2.469 1.285 -0.007 0.006 0.009
C10 -2.030 3.805 1.239 -0.005 -0.007 -0.002
N11 -1.251 4.711 0.531 -0.032 0.028 0.009
H12 3.511 -3.752 -1.203 0.005 0.003 0.002
H13 2.592 -5.237 -1.553 -0.004 0.019 -0.002
H14 2.467 -3.809 -2.614 -0.002 -0.004 0.003
H15 -0.306 -2.385 0.537 1.678 1.718 -1.494
H16 0.986 0.228 -0.749 0.010 -0.015 -0.004
H17 -1.404 -0.186 1.209 -0.001 -0.013 0.002
H18 -0.154 2.288 -0.062 -0.006 0.000 0.005
H19 -2.524 1.907 1.926 0.003 0.004 0.000
H20 -2.801 4.263 1.843 0.006 0.000 -0.005
H21 -1.720 5.566 0.288 0.023 -0.027 0.006
H22 -0.737 4.333 -0.246 0.006 -0.001 -0.009

## OCc1cc(C(F)F)no1

atom x y z Fx Fy Fz
O1 -2.979 -0.584 0.892 -0.014 0.000 0.014
C2 -2.206 -0.792 -0.274 -0.004 -0.012 -0.024
C3 -0.859 -0.164 -0.179 0.008 -0.013 0.010
C4 0.404 -0.645 -0.111 0.030 0.000 0.000
C5 1.192 0.532 -0.007 0.038 0.095 0.017
C6 2.671 0.661 0.102 0.809 2.273 0.212
F7 3.114 -0.034 1.179 -0.013 0.102 -0.090
F8 3.262 0.115 -0.989 -0.028 0.086 0.097
N9 0.467 1.619 -0.007 -0.024 -0.002 -0.010
O10 -0.843 1.184 -0.124 0.001 0.016 0.001
H11 -3.136 0.358 0.985 0.006 0.003 0.003
H12 -2.084 -1.866 -0.380 -0.001 0.013 0.001
H13 -2.720 -0.415 -1.162 0.004 0.001 0.001
H14 0.732 -1.667 -0.121 -0.004 -0.011 -0.001
H15 3.017 1.801 0.203 -0.806 -2.551 -0.229